Calculated proton affinities (gas phase, 298.15 K, ±2 kJ/mol):

**C=CC1CCSC(C)C1**

| ion formed | atom | proton affinity (kJ/mol) |
| --- | --- | --- |
| C=CC1CC[SH+]C(C)C1 | S | 865.3 |

**C=CC1CCSCC1**

| ion formed | atom | proton affinity (kJ/mol) |
| --- | --- | --- |
| C=CC1CC[SH+]CC1 | S | 856.5 |

**C=CC1CN(C(C)C)C2OCCCC12O**

| ion formed | atom | proton affinity (kJ/mol) |
| --- | --- | --- |
| C=CC1C[NH+](C(C)C)C2OCCCC12O | N | 992.5 |

**C=CC1CNCO1**

| ion formed | atom | proton affinity (kJ/mol) |
| --- | --- | --- |
| C=CC1C[NH2+]CO1 | N | 904.9 |

**C=CC1CNCSC1**

| ion formed | atom | proton affinity (kJ/mol) |
| --- | --- | --- |
| C=CC1C[NH2+]CSC1 | N | 925.8 |
| C=CC1CNC[SH+]C1 | S | 860.5 |

**C=CC1CNSC1C**

| ion formed | atom | proton affinity (kJ/mol) |
| --- | --- | --- |
| C=CC1C[NH2+]SC1C | N | 914.7 |
| C=CC1CN[SH+]C1C | S | 865.9 |

**C=CC1COCC(C#N)C1Cc1ccsn1**

| ion formed | atom | proton affinity (kJ/mol) |
| --- | --- | --- |
| C=CC1COCC(C#N)C1Cc1ccs[nH+]1 | N | 917.0 |
| C=CC1COCC(C#[NH+])C1Cc1ccsn1 | N | 820.3 |

**C=CC1COCC1C#N**

| ion formed | atom | proton affinity (kJ/mol) |
| --- | --- | --- |
| C=CC1COCC1C#[NH+] | N | 803.1 |
| C=CC1C[OH+]CC1C#N | O | 785.5 |

**C=CC1CSCC(OC(F)(F)F)C1SC**

| ion formed | atom | proton affinity (kJ/mol) |
| --- | --- | --- |
| C=CC1CSCC(OC(F)(F)F)C1[SH+]C | S | 853.9 |
| C=CC1C[SH+]CC(OC(F)(F)F)C1SC | S | 831.3 |